Proton affinity by substituent (computed, isolated molecules, 298.15 K, machine-learned potential, ±2 kJ/mol)

{"substituent": "nitro", "molecule": "NC(C(=O)OC[N+](=O)[O-])[N+](=O)[O-]", "product": "NC(C(=[OH+])OC[N+](=O)[O-])[N+](=O)[O-]", "proton_affinity_kj_per_mol": 760}
{"substituent": "cyano", "molecule": "N#CCOC(=O)C(N)[N+](=O)[O-]", "product": "N#CCOC(=[OH+])C(N)[N+](=O)[O-]", "proton_affinity_kj_per_mol": 766}
{"substituent": "chloro", "molecule": "NC(C(=O)OCCl)[N+](=O)[O-]", "product": "NC(C(=[OH+])OCCl)[N+](=O)[O-]", "proton_affinity_kj_per_mol": 781}
{"substituent": "methylsulfonyl", "molecule": "CS(=O)(=O)COC(=O)C(N)[N+](=O)[O-]", "product": "CS(=O)(=O)COC(=[OH+])C(N)[N+](=O)[O-]", "proton_affinity_kj_per_mol": 799}
{"substituent": "mercapto", "molecule": "NC(C(=O)OCS)[N+](=O)[O-]", "product": "NC(C(=[OH+])OCS)[N+](=O)[O-]", "proton_affinity_kj_per_mol": 800}
{"substituent": "formyl", "molecule": "NC(C(=O)OCC=O)[N+](=O)[O-]", "product": "NC(C(=[OH+])OCC=O)[N+](=O)[O-]", "proton_affinity_kj_per_mol": 808}
{"substituent": "methyl", "molecule": "CCOC(=O)C(N)[N+](=O)[O-]", "product": "CCOC(=[OH+])C(N)[N+](=O)[O-]", "proton_affinity_kj_per_mol": 813}
{"substituent": "ethyl", "molecule": "CCCOC(=O)C(N)[N+](=O)[O-]", "product": "CCCOC(=[OH+])C(N)[N+](=O)[O-]", "proton_affinity_kj_per_mol": 815}
{"substituent": "methoxycarbonyl", "molecule": "COC(=O)COC(=O)C(N)[N+](=O)[O-]", "product": "COC(=O)COC(=[OH+])C(N)[N+](=O)[O-]", "proton_affinity_kj_per_mol": 818}
{"substituent": "tert-butyl", "molecule": "CC(C)(C)COC(=O)C(N)[N+](=O)[O-]", "product": "CC(C)(C)COC(=[OH+])C(N)[N+](=O)[O-]", "proton_affinity_kj_per_mol": 821}
{"substituent": "acetoxy", "molecule": "CC(=O)OCOC(=O)C(N)[N+](=O)[O-]", "product": "CC(=O)OCOC(=[OH+])C(N)[N+](=O)[O-]", "proton_affinity_kj_per_mol": 826}
{"substituent": "benzyl", "molecule": "NC(C(=O)OCCc1ccccc1)[N+](=O)[O-]", "product": "NC(C(=[OH+])OCCc1ccccc1)[N+](=O)[O-]", "proton_affinity_kj_per_mol": 838}